**Geometry, calculated (isolated molecules, Å, at the energy minimum)**

CC(=O)CC[C@H](O)[C@H](O)C1CC1, C9H16O3:

28
CC(=O)CC[C@H](O)[C@H](O)C1CC1
C 1.0080 0.3160 -0.9416
H 0.5966 0.1269 2.5453
H 2.3004 0.6555 0.7181
O 0.8741 2.8536 1.1782
C -0.4799 -1.7404 -0.9342
H -0.6625 0.1768 1.3347
H 0.7884 -2.5302 -2.5750
C -1.2803 -2.6832 -1.7815
C -0.3096 -0.3259 -1.3909
H 1.1516 2.2283 -0.5628
H 0.6203 -3.6622 -1.1604
C 0.2068 2.0411 1.7907
O -1.4116 0.4454 -0.9341
H -0.5548 -1.8780 0.1363
H 1.8082 -0.1591 -1.5185
H 1.5734 -0.9336 0.6741
C 0.3330 0.5541 1.5726
H -1.8037 2.2864 2.4131
O 0.9345 1.6824 -1.3303
C 0.2146 -2.8264 -1.7088
H -0.7085 1.9030 3.7298
H -1.1723 1.3547 -1.1499
H -0.6971 3.5399 3.0144
H -0.2985 -0.3216 -2.4891
H -1.7044 -2.2856 -2.6912
H -1.8832 -3.4244 -1.2809
C -0.8064 2.4797 2.8112
C 1.3628 0.1271 0.5310

Rotational constants (GHz): 1.723, 0.521, 0.491

CC(=O)CC[C@H](O)[C@@H](O)C1CC1, C9H16O3:

28
CC(=O)CC[C@H](O)[C@@H](O)C1CC1
C 0.9482 2.7680 0.5056
H 1.3945 2.0072 -1.4325
H -1.7571 -2.3426 -1.7057
O 0.3812 2.4087 1.5155
C -0.5190 1.1980 -0.8435
H -2.4697 -3.2700 0.7067
H 0.1183 3.1979 -1.3805
O -1.3626 -1.4687 -1.6755
C 0.5101 2.3134 -0.8698
H -1.1709 -4.5478 0.6983
H 2.2485 4.1083 1.5490
H -1.8120 -0.8710 0.2594
O 1.1497 -0.5209 -1.2528
C 2.1342 3.6965 0.5513
H 0.4918 -2.8539 -0.1206
H 0.5244 -0.0065 0.5976
H 0.1663 -3.1701 2.3323
H -0.9490 1.0647 -1.8372
C -1.4183 -3.5033 0.8050
H 3.0306 3.1353 0.2842
C -0.4280 -2.4823 0.3093
H -1.1441 -1.9075 2.3241
H 2.0252 4.4968 -0.1801
C -0.6217 -2.6817 1.7815
C -0.9563 -1.2313 -0.3243
H -1.3279 1.4641 -0.1617
C 0.0881 -0.1252 -0.3942
H 0.7257 -0.8760 -2.0414

Rotational constants (GHz): 1.730, 0.449, 0.402

COC(=O)C1(C=O)CCCCC1, C9H14O3:

26
COC(=O)C1(C=O)CCCCC1
H -1.4114 0.9995 -1.5893
H 0.5446 1.7961 0.6200
H 0.1878 -0.8432 -2.3777
H -1.1159 0.1678 3.9000
H 0.9717 1.6400 -2.3967
O -0.8208 -0.1663 1.9356
H -1.4893 -2.5758 -0.5842
C 0.1807 1.8477 -0.4104
H 2.1776 -0.0941 -0.1913
C -1.7306 -1.5061 -0.7255
C -0.5173 -0.5030 3.2955
H 0.8800 -1.9426 -1.1811
C -0.5845 -0.5540 -0.4016
C -1.0033 0.9019 -0.5810
O -2.8071 -1.1572 -1.1352
C -0.1766 -0.9064 1.0245
O 0.5884 -1.7927 1.3123
C 0.5690 -0.9132 -1.3552
C 1.3133 1.4922 -1.3676
H -0.1474 2.8744 -0.5754
H -0.7772 -1.5391 3.4939
H 2.5251 -0.2166 -1.9055
C 1.7466 0.0416 -1.1867
H 0.5419 -0.3575 3.4900
H -1.8077 1.1466 0.1087
H 2.1623 2.1599 -1.2158

Rotational constants (GHz): 1.109, 0.856, 0.694